## Isomers, calculated (isolated molecules, 298.15 K, ±0.9 kJ/mol)

### C8H13FO2

isomer: relative enthalpy (kJ/mol)
C=C[C@H](CF)O/C=C\CCO: 0.0
C=C[C@H](CF)O/C=C/CCO: 3.7

### C9H15NS

C=C[C@H](N/C=C/C(=C)C)SC: 0.0
C=C[C@H](N/C=C\C(=C)C)SC: 4.5

### C4H7ClO2Si

O=C(/C=C\[SiH3])OCCl: 0.0
O=C(/C=C/[SiH3])OCCl: 1.6

### C14H15FO

C=C/C=C(/C(=O)C(C)C)c1ccc(F)cc1: 0.0
C=C/C=C(\C(=O)C(C)C)c1ccc(F)cc1: 4.4